Proton affinities, computed (gas phase, 298.15 K, ±0.6 kcal/mol):

**N#CC=Cc1c(F)nc(CCCC2CCC2F)c2[nH]cnc12**

ion formed: atom, proton affinity (kcal/mol)
N#CC=Cc1c(F)nc(CCCC2CCC2F)c2[nH]c[nH+]c12: N, 223.5
N#CC=Cc1c(F)[nH+]c(CCCC2CCC2F)c2[nH]cnc12: N, 220.9
[NH+]#CC=Cc1c(F)nc(CCCC2CCC2F)c2[nH]cnc12: N, 208.0

**C=C(C)c1cc(S(C)(=O)=O)[nH]n1**

C=C(C)c1cc(S(C)(=O)=O)[nH][nH+]1: N, 210.8
C=C(C)c1cc(S(C)(=O)=[OH+])[nH]n1: O, 190.3